Isomers of C16H26N4OS2, calculated (gas phase, 298.15 K, machine-learned potential, ±1.4 kJ/mol)

isomer: enthalpy above the lowest of these (kJ/mol)
CC(=O)N[C@H]1C[C@H]2CCS[C@H]2[C@H](N)[C@@H]1CCCc1csnc1N: 0.0
CC(=O)N[C@H]1C[C@H]2CCS[C@@H]2[C@H](N)[C@H]1CCCc1csnc1N: 0.7
CC(=O)N[C@H]1C[C@H]2CCS[C@H]2[C@@H](N)[C@@H]1CCCc1csnc1N: 4.1
CC(=O)N[C@H]1C[C@H]2CCS[C@@H]2[C@@H](N)[C@H]1CCCc1csnc1N: 7.3